Geometry of CN(C)c1nc(S(N)(=O)=O)cnc1Br, C6H9BrN4O2S (calculated, gas phase, Å, at the energy minimum)

23
C6H9BrN4O2S
C 0.8945 -2.6218 -1.2449
N 1.3029 -1.3050 -0.7648
C 2.0099 -1.3907 0.5039
C 0.3936 -0.2748 -0.8648
N 0.0753 0.4010 0.2314
C -0.7985 1.4016 0.1198
S -1.1182 2.3229 1.6011
N -1.7165 1.1915 2.6154
O -2.1776 3.2287 1.2971
O 0.1399 2.7611 2.1036
C -1.4058 1.7487 -1.0642
N -1.0410 1.1197 -2.1974
C -0.1553 0.1669 -2.1089
Br 0.4775 -0.5160 -3.7540
H 0.3593 -3.1613 -0.4563
H 0.2491 -2.5408 -2.1111
H 1.7776 -3.1927 -1.5242
H 1.3583 -1.7283 1.3152
H 2.8233 -2.1023 0.3801
H 2.4143 -0.4197 0.7707
H -2.6483 1.4204 2.9258
H -1.0753 0.9546 3.3566
H -2.1391 2.5365 -1.1302

Rotational constants (GHz): 0.924, 0.261, 0.217